Geometry, calculated (gas phase, Å, at the energy minimum)

CCC(F)(F)[C@@H](Cc1ncncc1C(N)=O)OC(=O)[C@@H]1C[C@H]1F, C14H16F3N3O3:

Rotational constants (GHz): 0.269, 0.237, 0.159

39
CCC(F)(F)[C@@H](Cc1ncncc1C(N)=O)OC(=O)[C@@H]1C[C@H]1F C14H16F3N3O3
F -0.6049 -2.8603 -1.5232
C -0.5238 -2.1298 -4.3595
O 0.4921 -1.2231 0.3261
H -1.0765 -1.8078 -5.2392
C -1.6731 -0.4044 -0.3274
H -1.0806 3.7516 1.7438
O -1.5695 2.2858 -1.6813
C -0.8370 -1.2130 -3.1859
H 0.5450 3.5534 -1.5114
C -0.9272 2.4780 -0.6637
O 1.5338 0.7455 0.7114
C -1.7173 0.5756 0.8103
C 2.3403 -0.3306 3.3360
H 1.7625 -2.1774 2.2099
C 1.3412 -0.4196 0.9810
C -1.3386 1.9147 0.6593
F 1.1989 -1.8245 -2.1754
H -1.9068 -1.2103 -2.9823
C -1.3602 2.7067 1.7976
H 2.2764 -0.8737 4.2653
H -0.8071 -3.1561 -4.1357
H 0.5369 -2.1123 -4.5960
H 0.8769 3.0311 0.0871
H -2.1168 -1.3392 0.0082
N -2.0792 0.1009 2.0031
H 2.0327 0.7037 3.3462
N 0.1937 3.2485 -0.6193
C 2.0060 -1.1354 2.0830
H 0.2529 0.2601 -1.0853
H -2.2353 -0.0024 -1.1676
F 4.2582 -1.7122 2.7917
H 3.8873 0.0179 1.7771
H -2.3737 0.5617 3.9845
C -2.0721 0.9601 3.0250
C -0.1312 -1.6458 -1.9220
H -0.5465 -0.1838 -3.4013
N -1.7303 2.2441 2.9944
C 3.4118 -0.7195 2.4052
C -0.2387 -0.6583 -0.7698

O=C(Nc1nccnn1)NC1CCCCC1, C10H15N5O:

Rotational constants (GHz): 0.920, 0.330, 0.270

31
O=C(Nc1nccnn1)NC1CCCCC1 C10H15N5O
H -3.0267 0.8708 1.7379
C -0.2914 -1.6369 -1.2527
H -1.4003 2.7479 1.9948
N 3.0521 -0.6581 1.2738
C 1.8539 -2.1456 0.0048
H -1.6313 2.6058 -1.7648
C 3.9096 -1.6330 1.5181
C -1.3590 0.5472 -1.2890
H 4.4177 -3.7152 1.1819
H 0.3649 1.9647 0.4607
H -3.3680 1.0011 -0.7122
H -0.1692 3.5551 -0.0271
H 0.7268 -3.3828 -1.1080
C -0.8427 1.9821 -1.3368
N 1.9994 -0.9127 0.5013
C -2.1658 0.9471 1.0727
N 2.6873 -3.1867 0.2181
C -0.4877 2.5149 0.0498
H -1.3800 0.3194 1.5031
O -1.1453 -2.1788 -1.9307
H 4.7515 -1.3884 2.1471
H -1.6873 0.2350 -2.2794
H 0.0158 2.0393 -2.0076
N -0.2657 -0.3390 -0.9143
C 3.7197 -2.9124 0.9828
H -2.8473 -0.6192 -0.2700
H -2.4868 3.0288 0.6443
C -1.6736 2.3893 1.0016
C -2.5300 0.4229 -0.3125
H 0.4766 -0.0333 -0.2992
N 0.7826 -2.4294 -0.7887